Bond dissociation enthalpies, computed (gas phase, 298.15 K, from a machine-learned potential, ±2 kJ/mol)

CC(=O)C1CC([N+](=O)[O-])CO1

| bond | radicals formed | bond dissociation enthalpy (kJ/mol) |
| --- | --- | --- |
| C-H | CC(=O)C1[CH]C([N+](=O)[O-])CO1 + hydrogen atom, [H] | 415.8 |
| C-H | CC(=O)C1C[C]([N+](=O)[O-])CO1 + hydrogen atom, [H] | 402.4 |
| C-H | [CH2]C(=O)C1CC([N+](=O)[O-])CO1 + hydrogen atom, [H] | 402.4 |
| C-H | CC(=O)C1CC([N+](=O)[O-])[CH]O1 + hydrogen atom, [H] | 390.8 |
| C-C | methyl radical, [CH3] + O=[C]C1CC([N+](=O)[O-])CO1 | 362.6 |
| C-H | CC(=O)[C]1CC([N+](=O)[O-])CO1 + hydrogen atom, [H] | 347.0 |
| C-C | acetyl radical, C[C]=O + O=[N+]([O-])C1C[CH]OC1 | 331.7 |
| C-N | CC(=O)C1C[CH]CO1 + O=[N+][O-] | 252.4 |

O=C(O)N(O)Oc1ccccc1

| bond | radicals formed | bond dissociation enthalpy (kJ/mol) |
| --- | --- | --- |
| C-H | O=C(O)N(O)Oc1[c]cccc1 + hydrogen atom, [H] | 479.3 |
| C-H | O=C(O)N(O)Oc1cc[c]cc1 + hydrogen atom, [H] | 476.3 |
| C-H | O=C(O)N(O)Oc1c[c]ccc1 + hydrogen atom, [H] | 472.9 |
| O-H | [O]C(=O)N(O)Oc1ccccc1 + hydrogen atom, [H] | 461.3 |
| C-O | O=[C]N(O)Oc1ccccc1 + hydroxyl radical, [OH] | 460.7 |
| O-H | [O]N(Oc1ccccc1)C(=O)O + hydrogen atom, [H] | 319.8 |
| C-O | [O]N(O)C(=O)O + phenyl radical, [c]1ccccc1 | 280.8 |
| C-N | O=[C]O + O[N]Oc1ccccc1 | 261.5 |
| N-O | O=C(O)[N]Oc1ccccc1 + hydroxyl radical, [OH] | 214.2 |
| N-O | O=C(O)[N]O + phenoxy radical, [O]c1ccccc1 | 82.2 |

NCn1ccnn1

| bond | radicals formed | bond dissociation enthalpy (kJ/mol) |
| --- | --- | --- |
| C-H | NCn1[c]cnn1 + hydrogen atom, [H] | 505.4 |
| C-H | NCn1c[c]nn1 + hydrogen atom, [H] | 499.5 |
| N-H | [NH]Cn1ccnn1 + hydrogen atom, [H] | 430.6 |
| C-N | [CH2]N + C1=CN=N[N]1 | 383.8 |
| C-H | N[CH]n1ccnn1 + hydrogen atom, [H] | 377.8 |
| C-N | amino radical, [NH2] + [CH2]n1ccnn1 | 350.8 |